Reaction thermochemistry (computed, isolated molecules, 298.15 K, from a machine-learned potential, ±0.6 kcal/mol):

| reaction | reaction enthalpy (kcal/mol) |
| --- | --- |
| NCCC=CC(N)=O + Br -> NCCCC(Br)C(N)=O | -13.1 |
| COc1cc(P(C)C)on1 + ClCl -> COc1cc(P(C)CCl)on1 + Cl | -25.4 |